Conformers, computed (isolated molecules, atoms numbered as in the SMILES, hydrogens last, machine-learned potential, ±0.4 kJ/mol)

CSc1ccc(N(C)C)s1

conformer,shape,ΔE (kJ/mol)
1,C1-S2-C3-C4 102°; C5-C6-N7-C8 153°,0.0
2,C1-S2-C3-C4 -98°; C5-C6-N7-C8 15°,0.5

CSc1ccc([N+](=O)[O-])s1

conformer,shape,ΔE (kJ/mol)
1,C1-S2-C3-C4 -105°; C5-C6-N7-O8 -1°,0.0
2,C1-S2-C3-C4 -137°; C5-C6-N7-O8 -2°,0.2

Cc1ccc(C(=O)O)s1

conformer,shape,ΔE (kJ/mol)
1,C4-C5-C6-O7 -179°; C5-C6-O8-H15 -180°,0.0
2,C4-C5-C6-O7 0°; C5-C6-O8-H15 180°,0.3
3,C4-C5-C6-O7 179°; C5-C6-O8-H15 -1°,22.4

Cc1ccc(CN)s1

conformer,shape,ΔE (kJ/mol)
1,C4-C5-C6-N7 -104°; C5-C6-N7-H16 54°,0.0
2,C4-C5-C6-N7 -25°; C5-C6-N7-H16 -67°,3.5

N#Cc1ccc(C=O)s1

conformer,shape,ΔE (kJ/mol)
1,C5-C6-C7-O8 -180°,0.0
2,C5-C6-C7-O8 0°,4.6

N#Cc1ccc(O)s1

conformer,shape,ΔE (kJ/mol)
1,C5-C6-O7-H11 1°,0.0
2,C5-C6-O7-H11 -180°,1.6